Calculated positions (Å), molecules relaxed and distorted. Atoms in the order of the SMILES, hydrogens last

## C=C[C@@H](O/C=C/N(C)C)C(N)=O

Relaxed:
26
positions
C 2.551 2.879 -0.941
C 2.298 1.698 -1.497
C 1.213 0.765 -1.046
O 0.481 1.363 -0.001
C -0.268 0.514 0.785
C -0.579 -0.759 0.496
N -1.418 -1.577 1.257
C -1.863 -1.023 2.514
C -0.922 -2.937 1.385
C 0.347 0.414 -2.261
N -0.759 1.174 -2.400
O 0.695 -0.449 -3.043
H 3.345 3.504 -1.320
H 1.974 3.236 -0.100
H 2.872 1.339 -2.341
H 1.659 -0.175 -0.707
H -0.620 1.030 1.663
H -0.212 -1.235 -0.403
H -2.524 -1.737 3.000
H -1.026 -0.800 3.194
H -2.419 -0.102 2.338
H -0.655 -3.318 0.403
H -0.040 -2.999 2.035
H -1.706 -3.568 1.800
H -1.393 0.968 -3.149
H -1.032 1.794 -1.661

4.681 eV higher:
26
positions
C 2.526 2.873 -0.912
C 2.242 1.634 -1.521
C 1.306 0.806 -1.117
O 0.492 1.421 -0.003
C -0.308 0.475 0.827
C -0.641 -0.838 0.543
N -1.524 -1.634 1.319
C -1.773 -1.058 2.576
C -0.954 -3.020 1.276
C 0.334 0.514 -2.272
N -0.851 1.289 -2.274
O 0.773 -0.359 -2.903
H 3.289 3.593 -1.287
H 1.972 3.262 0.123
H 2.850 1.391 -2.433
H 1.639 -0.258 -0.648
H -0.525 1.049 1.588
H -0.224 -1.353 -0.296
H -2.477 -1.786 2.995
H -0.994 -0.789 3.239
H -2.362 -0.072 2.300
H -0.679 -3.414 0.300
H -0.024 -2.977 2.185
H -1.727 -3.538 1.861
H -1.352 1.032 -3.160
H -1.134 1.776 -1.610

## Fc1ccc(C=C=Cc2ccccc2)cc1

3.910 eV higher:
27
positions
F 3.137 3.130 3.656
C 2.334 2.978 2.651
C 1.330 3.828 2.427
C 0.391 3.353 1.340
C 0.601 2.349 0.597
C -0.269 1.877 -0.469
C -0.289 0.833 -1.198
C -0.229 -0.342 -2.021
C -0.734 -1.637 -1.527
C -1.437 -1.742 -0.387
C -2.144 -3.001 -0.079
C -1.952 -4.112 -0.819
C -1.301 -3.974 -2.141
C -0.655 -2.722 -2.436
C 1.757 1.420 0.939
C 2.580 1.731 2.010
H 1.137 4.615 2.996
H -0.408 3.971 1.084
H -1.213 2.492 -0.836
H 0.541 -0.435 -3.051
H -1.470 -0.772 0.240
H -2.594 -3.010 0.754
H -2.483 -4.991 -0.669
H -1.148 -4.762 -2.806
H -0.097 -2.639 -3.302
H 1.819 0.397 0.513
H 3.362 1.040 2.238

Relaxed:
27
positions
F 3.104 3.254 3.690
C 2.289 2.915 2.677
C 1.249 3.759 2.344
C 0.413 3.395 1.294
C 0.613 2.206 0.592
C -0.302 1.851 -0.504
C -0.219 0.762 -1.230
C -0.142 -0.347 -1.929
C -0.792 -1.615 -1.560
C -1.504 -1.758 -0.366
C -2.101 -2.967 -0.044
C -1.998 -4.054 -0.908
C -1.291 -3.923 -2.097
C -0.691 -2.710 -2.419
C 1.678 1.378 0.961
C 2.521 1.726 2.005
H 1.104 4.677 2.893
H -0.407 4.044 1.017
H -1.105 2.551 -0.712
H 0.438 -0.344 -2.845
H -1.583 -0.914 0.307
H -2.649 -3.064 0.884
H -2.464 -4.996 -0.655
H -1.205 -4.761 -2.774
H -0.139 -2.610 -3.345
H 1.840 0.452 0.424
H 3.347 1.097 2.300